Computed effects of one substituent (isolated molecules, 298.15 K, ±2 kJ/mol)

Bond dissociation enthalpy:

substituent,molecule,product,bond dissociation enthalpy (kJ/mol)
nitro,COc1ccc2ccc([N+](=O)[O-])cc2n1,COc1[c]cc2ccc([N+](=O)[O-])cc2n1 + [H],481
ethyl,CCc1ccc2ccc(OC)nc2c1,CCc1ccc2c[c]c(OC)nc2c1 + [H],479
vinyl,C=Cc1ccc2ccc(OC)nc2c1,C=Cc1ccc2c[c]c(OC)nc2c1 + [H],480
isopropyl,COc1ccc2ccc(C(C)C)cc2n1,COc1[c]cc2ccc(C(C)C)cc2n1 + [H],479
acetyl,COc1ccc2ccc(C(C)=O)cc2n1,COc1[c]cc2ccc(C(C)=O)cc2n1 + [H],480
methoxy,COc1ccc2ccc(OC)nc2c1,COc1ccc2c[c]c(OC)nc2c1 + [H],480
amino,COc1ccc2ccc(N)cc2n1,COc1[c]cc2ccc(N)cc2n1 + [H],480
methylthio,COc1ccc2ccc(SC)cc2n1,COc1[c]cc2ccc(SC)cc2n1 + [H],480
dimethylamino,COc1ccc2ccc(N(C)C)cc2n1,COc1[c]cc2ccc(N(C)C)cc2n1 + [H],480
methoxycarbonyl,COC(=O)c1ccc2ccc(OC)nc2c1,COC(=O)c1ccc2c[c]c(OC)nc2c1 + [H],479
phenyl,COc1ccc2ccc(-c3ccccc3)cc2n1,COc1[c]cc2ccc(-c3ccccc3)cc2n1 + [H],479
methylsulfonyl,COc1ccc2ccc(S(C)(=O)=O)cc2n1,COc1[c]cc2ccc(S(C)(=O)=O)cc2n1 + [H],480
carbamoyl,COc1ccc2ccc(C(N)=O)cc2n1,COc1[c]cc2ccc(C(N)=O)cc2n1 + [H],480
carboxy,COc1ccc2ccc(C(=O)O)cc2n1,COc1[c]cc2ccc(C(=O)O)cc2n1 + [H],480
tert-butyl,COc1ccc2ccc(C(C)(C)C)cc2n1,COc1[c]cc2ccc(C(C)(C)C)cc2n1 + [H],479
ethynyl,C#Cc1ccc2ccc(OC)nc2c1,C#Cc1ccc2c[c]c(OC)nc2c1 + [H],480
H,COc1ccc2ccccc2n1,COc1[c]cc2ccccc2n1 + [H],479
bromo,COc1ccc2ccc(Br)cc2n1,COc1[c]cc2ccc(Br)cc2n1 + [H],480
hydroxy,COc1ccc2ccc(O)cc2n1,COc1[c]cc2ccc(O)cc2n1 + [H],481
hydroxymethyl,COc1ccc2ccc(CO)cc2n1,COc1[c]cc2ccc(CO)cc2n1 + [H],480

substituent,molecule,product,bond dissociation enthalpy (kJ/mol)
cyclobutyl,CC(=O)OCN(C=O)CC1CCC1,CC(=O)OC[N]CC1CCC1 + [CH]=O,401
H,CC(=O)OCN(C)C=O,C[N]COC(C)=O + [CH]=O,398
chloromethyl,CC(=O)OCN(C=O)CCCl,CC(=O)OC[N]CCCl + [CH]=O,398
mercapto,CC(=O)OCN(C=O)CS,CC(=O)OC[N]CS + [CH]=O,404
hydroxymethyl,CC(=O)OCN(C=O)CCO,CC(=O)OC[N]CCO + [CH]=O,396
4-pyridyl,CC(=O)OCN(C=O)Cc1ccncc1,CC(=O)OC[N]Cc1ccncc1 + [CH]=O,406

Hydrogenation of the C=N bond with [H][H]:

substituent,molecule,product,reaction enthalpy (kJ/mol)
aminomethyl,N=C(S)CCN,NCCC(N)S,-78
oxiranyl,N=C(S)CC1CO1,NC(S)CC1CO1,-78
2-hydroxyethyl,N=C(S)CCCO,NC(S)CCCO,-73
H,CC(=N)S,CC(N)S,-80
ethynyl,C#CCC(=N)S,C#CCC(N)S,-88
carbamoyl,N=C(S)CC(N)=O,NC(=O)CC(N)S,-82